Distorted molecules: calculated positions (Å) and forces (eV/Å, ±0.009); atoms in the order of the SMILES, hydrogens last

# CC(C)N(C(=O)O)S(C)(=O)=O

Energy above the relaxed shape: 0.461 eV

atom	x (Å)	y (Å)	z (Å)	Fx (eV/Å)	Fy (eV/Å)	Fz (eV/Å)
C1	-1.058	-0.296	2.092	1.168	-0.080	-0.197
C2	-0.307	-0.626	0.807	1.649	0.520	1.199
C3	-0.860	-1.784	0.097	-2.521	-0.452	-2.081
N4	-0.123	0.578	-0.071	-0.012	-0.389	0.177
C5	-1.275	1.178	-0.609	-0.104	0.621	-0.647
O6	-2.345	0.699	-0.380	-0.279	0.215	-0.102
O7	-1.098	2.270	-1.375	-2.030	-1.274	0.501
S8	1.421	1.031	-0.368	2.106	1.197	3.749
C9	2.040	-0.107	-1.517	-1.842	-1.303	-1.195
O10	2.180	0.867	0.904	-1.674	0.239	-3.181
O11	1.400	2.354	-0.968	0.145	-1.066	0.163
H12	-2.041	0.013	1.883	-1.224	0.176	-0.149
H13	-1.034	-1.146	2.757	-0.196	-0.445	0.001
H14	-0.550	0.483	2.625	0.298	0.589	0.173
H15	0.731	-0.884	1.108	-0.584	0.293	-0.133
H16	-1.959	-1.619	-0.121	1.212	-0.098	0.131
H17	-0.387	-1.960	-0.886	-0.031	-0.033	0.500
H18	-0.847	-2.684	0.679	0.440	-0.398	0.412
H19	-0.187	2.507	-1.357	1.603	0.690	-0.082
H20	3.039	0.142	-1.758	1.027	0.189	0.008
H21	1.413	-0.039	-2.446	0.535	0.080	0.821
H22	1.919	-1.137	-1.125	0.315	0.724	-0.067

# CC(=O)CC(=O)F

Energy above the relaxed shape: 3.075 eV

atom	x (Å)	y (Å)	z (Å)	Fx (eV/Å)	Fy (eV/Å)	Fz (eV/Å)
C1	0.764	1.199	-1.054	-6.352	-6.025	-1.393
C2	-0.371	0.723	0.141	2.934	7.454	-2.919
O3	-1.054	1.761	0.213	-1.176	-3.289	2.083
C4	-0.091	-0.449	1.057	-4.250	3.114	-1.253
C5	-0.458	-1.538	0.143	2.881	-3.616	7.064
O6	-0.827	-1.827	-0.871	-2.219	0.460	-5.748
F7	-0.148	-2.690	0.977	-0.091	0.403	-0.095
H8	0.467	2.150	-1.386	0.108	1.000	-0.050
H9	0.382	0.326	-1.844	1.748	2.388	1.273
H10	1.629	0.953	-0.635	4.103	-0.437	0.984
H11	0.932	-0.395	1.326	0.713	-0.446	0.571
H12	-0.911	-0.276	1.841	1.602	-1.007	-0.519

# C=C[C@@H](OC/C=C/B(O)O)OC(F)(F)F

Energy above the relaxed shape: 0.665 eV

atom	x (Å)	y (Å)	z (Å)	Fx (eV/Å)	Fy (eV/Å)	Fz (eV/Å)
C1	-0.101	-0.172	-3.068	-4.374	2.995	-2.728
C2	0.824	-0.833	-2.527	4.873	-3.411	1.810
C3	1.185	-0.742	-1.057	-1.620	-0.546	-0.397
O4	0.209	-0.041	-0.365	0.281	-0.089	-0.817
C5	0.591	0.298	0.928	0.389	0.031	1.195
C6	-0.507	1.052	1.608	1.041	-0.040	-0.001
C7	-1.687	1.321	1.087	-1.489	-0.442	-1.469
B8	-2.833	2.073	1.882	-0.340	-1.564	-2.137
O9	-2.578	2.899	2.873	-2.199	0.803	1.133
O10	-4.153	1.885	1.539	-0.049	-1.232	-1.425
O11	1.169	-2.092	-0.553	2.233	-1.018	0.898
C12	2.436	-2.600	-0.204	-1.755	0.338	-1.502
F13	3.254	-2.604	-1.281	-0.323	-0.104	0.460
F14	2.275	-3.830	0.225	-0.048	-0.029	-0.127
F15	3.046	-1.908	0.729	0.145	0.511	0.473
H16	-0.759	0.505	-2.474	0.726	-0.582	-0.598
H17	-0.315	-0.246	-4.161	0.154	0.014	1.127
H18	1.498	-1.582	-3.077	-1.123	1.315	0.726
H19	2.150	-0.324	-0.882	0.850	0.406	0.013
H20	1.528	0.894	0.937	-0.373	-0.091	-0.149
H21	0.811	-0.598	1.536	-0.068	0.109	-0.277
H22	-0.255	1.399	2.598	0.117	0.035	0.293
H23	-1.883	0.874	0.061	0.177	0.704	1.306
H24	-1.693	3.075	3.030	2.321	0.405	0.378
H25	-4.280	1.240	0.774	0.455	1.479	1.811

# C#CC[C@@H](C=C)OC(=O)CC(=O)O

Energy above the relaxed shape: 0.455 eV

atom	x (Å)	y (Å)	z (Å)	Fx (eV/Å)	Fy (eV/Å)	Fz (eV/Å)
C1	-2.576	-0.886	2.590	-0.004	-0.017	0.105
C2	-2.532	-0.674	1.406	0.005	0.014	-0.098
C3	-2.445	-0.435	-0.032	0.021	0.010	0.006
C4	-1.016	-0.544	-0.547	-0.033	-0.033	0.001
C5	-0.926	-0.355	-2.026	0.015	-0.024	-0.019
C6	-0.316	-1.226	-2.826	-0.014	0.041	0.028
O7	-0.284	0.523	0.113	0.099	0.025	0.054
C8	1.004	0.301	0.349	0.000	-0.051	-0.100
O9	1.586	-0.719	0.044	0.035	0.051	0.034
C10	1.633	1.459	1.076	0.298	0.318	0.069
C11	3.143	1.626	0.941	2.651	4.720	0.981
O12	3.712	2.788	1.190	-2.870	-5.890	-1.258
O13	3.848	0.544	0.612	-0.072	0.840	0.223
H14	-2.629	-1.070	3.635	0.002	0.003	-0.016
H15	-2.834	0.556	-0.270	-0.003	0.004	0.000
H16	-3.053	-1.163	-0.568	-0.004	-0.009	-0.003
H17	-0.572	-1.493	-0.255	0.000	0.003	-0.001
H18	-1.390	0.540	-2.425	0.004	-0.001	-0.004
H19	-0.274	-1.073	-3.894	0.000	-0.002	-0.004
H20	0.163	-2.108	-2.425	-0.001	-0.009	-0.001
H21	1.156	2.391	0.793	-0.014	0.019	0.009
H22	1.425	1.310	2.139	0.000	0.014	0.007
H23	3.230	-0.182	0.401	-0.116	-0.026	-0.012

# OC[C@@H]1CCC=C[C@@H]1C1CC1

Energy above the relaxed shape: 1.181 eV

atom	x (Å)	y (Å)	z (Å)	Fx (eV/Å)	Fy (eV/Å)	Fz (eV/Å)
O1	-0.681	-2.395	1.512	1.596	-0.593	-0.956
C2	0.142	-1.259	1.673	-0.084	2.521	2.187
C3	0.791	-0.643	0.443	0.442	0.099	0.166
C4	1.770	0.597	0.781	-2.933	-3.652	-0.400
C5	2.483	0.862	-0.442	3.778	0.433	-1.635
C6	1.662	0.915	-1.702	0.646	0.271	-0.705
C7	0.437	0.369	-1.761	0.832	1.736	-3.203
C8	-0.204	-0.269	-0.658	-2.671	-1.725	1.952
C9	-1.379	0.572	-0.131	1.779	3.142	0.416
C10	-2.600	0.041	0.458	0.093	-3.758	-0.527
C11	-2.684	0.636	-0.869	0.066	0.426	-2.657
H12	-0.028	-3.029	1.140	-1.148	0.108	0.330
H13	0.952	-1.435	2.450	-0.795	-0.049	-0.822
H14	-0.512	-0.443	2.122	0.597	-1.093	-0.363
H15	1.433	-1.423	0.031	0.324	-0.056	-0.251
H16	1.168	1.388	1.079	-1.108	1.647	0.617
H17	2.360	0.277	1.582	1.162	-0.204	1.167
H18	3.384	0.127	-0.533	-1.561	0.865	-0.161
H19	3.025	1.811	-0.305	-0.157	-0.004	-0.362
H20	2.132	1.425	-2.609	-0.814	-0.807	1.387
H21	-0.105	0.520	-2.738	0.361	-0.385	1.223
H22	-0.759	-1.205	-0.978	0.882	0.625	0.089
H23	-1.073	1.598	0.276	-0.238	-1.522	-0.567
H24	-3.086	0.476	1.245	-0.859	1.257	1.857
H25	-2.630	-1.071	0.510	-0.127	0.920	-0.060
H26	-3.149	1.621	-1.035	0.265	-0.645	0.282
H27	-2.698	-0.007	-1.782	-0.326	0.443	0.996

# O=[N+]([O-])NC1CCCCC1

Energy above the relaxed shape: 0.350 eV

atom	x (Å)	y (Å)	z (Å)	Fx (eV/Å)	Fy (eV/Å)	Fz (eV/Å)
O1	-1.447	-2.604	-1.547	-1.341	0.928	2.624
N2	-2.115	-2.211	-0.526	-0.932	-1.573	-3.175
O3	-3.339	-2.421	-0.370	1.838	0.291	0.002
N4	-1.481	-1.527	0.435	1.224	-0.176	-0.225
C5	-0.287	-0.777	0.052	0.058	0.879	0.373
C6	-0.607	0.392	-0.901	1.308	-0.596	-0.179
C7	0.705	1.175	-1.208	-1.509	1.233	-0.158
C8	1.356	1.709	0.072	-0.233	-0.648	-0.133
C9	1.630	0.539	1.017	0.098	0.389	0.356
C10	0.369	-0.238	1.338	-0.631	0.742	-1.297
H11	-2.162	-1.028	0.942	-0.873	0.562	0.784
H12	0.396	-1.487	-0.401	0.028	-0.021	-0.208
H13	-1.321	1.046	-0.426	-0.317	0.281	0.190
H14	-1.033	-0.003	-1.822	-0.079	0.078	-0.033
H15	0.435	2.049	-1.861	0.290	-0.827	0.419
H16	1.379	0.548	-1.772	0.311	-0.235	-0.090
H17	2.304	2.186	-0.204	-0.339	0.234	0.311
H18	0.656	2.404	0.588	0.595	-0.138	-0.456
H19	2.346	-0.144	0.565	0.249	-0.010	-0.033
H20	2.057	0.931	1.949	0.059	-0.245	-0.168
H21	0.544	-1.048	1.966	0.607	-1.482	1.143
H22	-0.312	0.399	1.890	-0.411	0.334	-0.045

# C/C(Br)=C/O

Energy above the relaxed shape: 1.050 eV

atom	x (Å)	y (Å)	z (Å)	Fx (eV/Å)	Fy (eV/Å)	Fz (eV/Å)
C1	-0.957	1.100	0.062	-0.030	0.031	0.022
C2	0.104	0.073	0.253	-0.235	-0.019	-0.377
Br3	1.096	0.183	1.868	0.025	-0.027	-0.004
C4	0.410	-0.902	-0.603	-1.910	-0.521	-3.527
O5	1.365	-1.844	-0.458	-0.303	0.073	-0.348
H6	-1.455	0.932	-0.893	0.023	-0.011	0.011
H7	-0.537	2.105	0.062	0.006	-0.003	0.006
H8	-1.703	1.047	0.854	0.007	0.001	0.005
H9	-0.296	-1.025	-1.810	2.425	0.425	4.150
H10	1.810	-1.694	0.386	-0.009	0.051	0.062

# CP(C)CC(=O)NCCc1ccccc1

Energy above the relaxed shape: 2.185 eV

atom	x (Å)	y (Å)	z (Å)	Fx (eV/Å)	Fy (eV/Å)	Fz (eV/Å)
C1	2.494	0.281	-3.020	-0.749	0.457	1.905
P2	1.239	-0.790	-2.190	-0.274	0.791	0.263
C3	0.836	-1.906	-3.576	2.832	-1.766	1.535
C4	-0.268	0.365	-2.265	1.510	-2.211	-5.118
C5	-0.218	1.438	-1.377	-2.759	0.520	3.745
O6	0.509	2.364	-1.480	2.155	2.567	-0.396
N7	-1.146	1.365	-0.319	-1.266	-4.766	-2.405
C8	-1.077	2.197	0.788	-1.434	-1.675	3.004
C9	-0.062	1.672	1.776	3.786	1.259	1.391
C10	-0.352	0.300	2.377	-0.639	3.791	0.575
C11	-1.209	0.288	3.475	1.468	-7.383	-2.031
C12	-1.551	-1.057	3.939	-0.964	3.057	2.279
C13	-1.057	-2.214	3.417	0.491	1.262	-2.109
C14	-0.256	-2.065	2.257	0.925	-1.301	0.947
C15	0.183	-0.812	1.834	0.511	-2.091	-1.934
H16	2.200	0.554	-4.002	-0.195	0.261	-0.940
H17	2.623	1.190	-2.384	0.009	-0.695	-0.592
H18	3.375	-0.314	-3.004	1.004	-0.231	-0.227
H19	1.803	-2.556	-3.701	-1.773	0.959	0.242
H20	0.030	-2.557	-3.319	-0.540	-0.437	0.022
H21	0.707	-1.424	-4.479	-0.578	1.111	-1.923
H22	-0.269	0.758	-3.352	0.129	-0.318	1.587
H23	-1.104	-0.270	-2.250	-1.288	-0.718	0.585
H24	-1.529	0.314	-0.188	1.107	3.540	-0.118
H25	-2.081	2.294	1.315	1.005	-0.329	-0.748
H26	-0.822	3.139	0.508	0.847	2.697	-1.027
H27	0.134	2.431	2.606	-0.912	-0.860	-0.666
H28	1.050	1.739	1.343	-2.389	-0.628	0.189
H29	-1.545	1.101	3.909	-1.672	3.749	1.989
H30	-2.182	-1.116	4.865	0.530	0.041	-1.007
H31	-1.377	-3.140	3.812	-0.002	-0.860	0.152
H32	0.176	-2.980	1.839	-0.179	0.455	-0.148
H33	0.869	-0.712	0.952	-0.695	-0.247	0.979